**Computed reaction energies (gas phase, 298.15 K, ±0.4 to 0.9 kcal/mol)**

reaction,type,reaction enthalpy (kcal/mol),Gibbs energy of reaction (kcal/mol),log10 K
FC(F)(F)OC1CCCC1 (trifluoromethoxycyclopentane) + ClCl (chlorine) ⇌ FC(F)(F)OC1CCCC1Cl + Cl (hydrogen chloride),chlorination of a saturated carbon,-30.6,-29.7,21.7
COC(=O)C(CSC)OC(C)=O + ClCl (chlorine) ⇌ COC(=O)C(CSC)OC(=O)CCl + Cl (hydrogen chloride),chlorination of a saturated carbon,-22.8,-21.8,16.0
O=C(NCF)c1cccc(F)c1 + O[N+](=O)[O-] (nitric acid) ⇌ O=C(NCF)c1cc(F)cc([N+](=O)[O-])c1 + O (water),nitration of the aromatic ring with nitric acid,-28.0,-26.5,19.5
c1cc2c(o1)CCO2 + ClCl (chlorine) ⇌ ClC1Cc2occc2O1 + Cl (hydrogen chloride),chlorination of a saturated carbon,-31.5,-31.0,22.7
CSC1CCC1 (methylthiocyclobutane) + ClCl (chlorine) ⇌ CSC1CC(Cl)C1 + Cl (hydrogen chloride),chlorination of a saturated carbon,-31.5,-30.9,22.6
CO[SiH2][SiH3] + ClCl (chlorine) ⇌ [SiH3][SiH2]OCCl + Cl (hydrogen chloride),chlorination of a saturated carbon,-31.7,-30.5,22.3
O=CN1CCC(Cc2ccccc2)C1 + O[N+](=O)[O-] (nitric acid) ⇌ O=CN1CCC(Cc2cccc([N+](=O)[O-])c2)C1 + O (water),nitration of the aromatic ring with nitric acid,-30.3,-29.0,21.2
C=C(C)COC(=O)CCOC + C (methane) ⇌ C=C(C)COC=O + CCCOC,exchange of groups with methane,9.6,7.2,-5.2